**Conformers of CC(=O)N/C=C\CN, calculated (gas phase, atoms numbered as in the SMILES, hydrogens last, ±0.004 eV)**

conformer: shape | ΔE (eV)
- 1: C1-C2-N4-C5 -175°; C2-N4-C5-C6 -177°; C5-C6-C7-N8 -40°; C6-C7-N8-H17 -63°; hydrogen bond N4-H···N8 2.08 Å | 0.000
- 2: C1-C2-N4-C5 -179°; C2-N4-C5-C6 -175°; C5-C6-C7-N8 -42°; C6-C7-N8-H17 179°; hydrogen bond N4-H···N8 2.09 Å | 0.001
- 3: C1-C2-N4-C5 -3°; C2-N4-C5-C6 176°; C5-C6-C7-N8 41°; C6-C7-N8-H17 -178°; hydrogen bond N4-H···N8 2.10 Å | 0.101
- 4: C1-C2-N4-C5 -178°; C2-N4-C5-C6 179°; C5-C6-C7-N8 -113°; C6-C7-N8-H17 -65° | 0.165
- 5: C1-C2-N4-C5 178°; C2-N4-C5-C6 -179°; C5-C6-C7-N8 -111°; C6-C7-N8-H17 51° | 0.165